## Conformers, computed (isolated molecules, atoms numbered as in the SMILES, hydrogens last, machine-learned potential, ±0.1 kcal/mol)

### CSCC#CC[N+](=O)[O-]

| conformer | shape | ΔE (kcal/mol) |
| --- | --- | --- |
| 1 | C1-S2-C3-C4 -60°; C5-C6-N7-O8 -4° | 0.00 |
| 2 | C1-S2-C3-C4 63°; C5-C6-N7-O8 -95° | 1.05 |
| 3 | C1-S2-C3-C4 63°; C5-C6-N7-O8 -93° | 1.23 |
| 4 | C1-S2-C3-C4 -63°; C5-C6-N7-O8 96° | 1.42 |

### ClCC#CCCc1ccccc1

| conformer | shape | ΔE (kcal/mol) |
| --- | --- | --- |
| 1 | C4-C5-C6-C7 63°; C5-C6-C7-C8 -91° | 0.00 |
| 2 | C4-C5-C6-C7 -63°; C5-C6-C7-C8 -82° | 0.38 |
| 3 | C4-C5-C6-C7 -179°; C5-C6-C7-C8 -88° | 0.48 |
| 4 | C4-C5-C6-C7 179°; C5-C6-C7-C8 88° | 0.51 |
| 5 | C4-C5-C6-C7 -63°; C5-C6-C7-C8 -80° | 0.67 |

### ClCC#CCc1ccccc1

| conformer | shape | ΔE (kcal/mol) |
| --- | --- | --- |
| 1 | C4-C5-C6-C7 -86° | 0.00 |
| 2 | C4-C5-C6-C7 84° | 0.04 |
| 3 | C4-C5-C6-C7 -90° | 0.05 |

### FCC#CCS

| conformer | shape | ΔE (kcal/mol) |
| --- | --- | --- |
| 1 | C4-C5-S6-H11 59° | 0.00 |
| 2 | C4-C5-S6-H11 -180° | 0.85 |

### N#CCC#CCCN

| conformer | shape | ΔE (kcal/mol) |
| --- | --- | --- |
| 1 | C5-C6-C7-N8 63°; C6-C7-N8-H15 177° | 0.00 |
| 2 | C5-C6-C7-N8 -60°; C6-C7-N8-H15 57° | 0.19 |
| 3 | C5-C6-C7-N8 -63°; C6-C7-N8-H15 -177° | 0.39 |
| 4 | C5-C6-C7-N8 60°; C6-C7-N8-H15 61° | 0.40 |
| 5 | C5-C6-C7-N8 -180°; C6-C7-N8-H15 -71° | 0.82 |

### N#CCC#CC[N+](=O)[O-]

| conformer | shape | ΔE (kcal/mol) |
| --- | --- | --- |
| 1 | C5-C6-N7-O8 -89° | 0.00 |
| 2 | C5-C6-N7-O8 -90° | 0.00 |